Acidities, computed (isolated molecules, 298.15 K, machine-learned potential, ±0.4 kcal/mol)

**O=C(O)C1COO1**

{"ion_formed": "O=C([O-])C1COO1", "atom": "O", "deprotonation_enthalpy_kcal_per_mol": 333.5}

**O=CC1COO1**

{"ion_formed": "O=C[C-]1COO1", "atom": "C", "deprotonation_enthalpy_kcal_per_mol": 357.8}

**OB(O)C1COO1**

{"ion_formed": "[O-]B(O)C1COO1", "atom": "O", "deprotonation_enthalpy_kcal_per_mol": 351.2}

**OCCC1COO1**

{"ion_formed": "[O-]CCC1COO1", "atom": "O", "deprotonation_enthalpy_kcal_per_mol": 364.2}

**C#CC1COOC1**

{"ion_formed": "[C-]#CC1COOC1", "atom": "C", "deprotonation_enthalpy_kcal_per_mol": 371.8}

**CC(=O)C1COOC1**

{"ion_formed": "[CH2-]C(=O)C1COOC1", "atom": "C", "deprotonation_enthalpy_kcal_per_mol": 356.6}
{"ion_formed": "CC(=O)[C-]1COOC1", "atom": "C", "deprotonation_enthalpy_kcal_per_mol": 357.9}